Torsional energies, calculated (gas phase, the rest relaxed at each angle, atoms numbered as in the SMILES, hydrogens last, machine-learned potential, ±0.004 eV)

C#C/C=C/CC=O:

C4-C5-C6-O7 angle (degrees): relative energy (eV)
0: 0.000
60: 0.047
120: 0.003
180: 0.044
240: 0.003
300: 0.047

N#Cc1ccc(-c2cc(O)no2)cc1:

C5-C6-C7-C8 angle (degrees): relative energy (eV)
0: 0.000
60: 0.107
120: 0.106
180: 0.000
240: 0.106
300: 0.107

FCc1ccccn1:

F1-C2-C3-C4 angle (degrees): relative energy (eV)
0: 0.000
60: 0.064
120: 0.113
180: 0.189
240: 0.113
300: 0.064

CC(=C=O)C(N)=O:

C1-C2-C5-N6 angle (degrees): relative energy (eV)
0: 0.009
60: 0.243
120: 0.192
180: 0.000
240: 0.192
300: 0.243

C=C[C@@H]1C[C@@H]1/C=C/Cl:

C1-C2-C3-C4 angle (degrees): relative energy (eV)
0: 0.026
60: 0.169
120: 0.071
180: 0.044
240: 0.040
300: 0.073

Cc1ccc(C2=CCCC2)cc1:

C4-C5-C6-C7 angle (degrees): relative energy (eV)
0: 0.009
60: 0.083
120: 0.083
180: 0.009
240: 0.083
300: 0.083